Calculated positions (bohr) and forces (hartree/bohr, ±0.00018), distorted molecules. Atoms in the order of the SMILES, hydrogens last

## COCC=C=CCCC(=O)O

Energy above the relaxed shape: 0.0686 hartree

23
positions, forces
C 4.877 1.675 3.172 0.0170 -0.1412 0.0187
O 3.591 1.634 0.903 -0.0017 0.0267 0.0017
C 1.468 3.217 1.305 -0.0405 -0.0051 -0.0613
C 0.211 3.476 -1.341 -0.0578 -0.0666 0.0600
C -1.850 2.061 -1.772 0.0155 0.0095 -0.0108
C -3.748 0.530 -2.344 -0.0317 0.0492 0.0374
C -3.525 -2.097 -3.083 0.0527 -0.0352 -0.0487
C -2.859 -3.847 -0.848 0.0528 0.0053 -0.0246
C -0.530 -2.917 0.705 -0.0144 -0.0110 -0.1133
O -0.493 -2.254 2.803 0.0092 0.0135 0.0574
O 1.391 -2.706 -1.092 0.0355 0.0422 0.0681
H 6.600 0.338 2.954 -0.0246 0.0240 0.0011
H 5.525 3.274 3.964 0.0142 0.0690 0.0143
H 3.667 0.587 4.597 0.0139 0.0192 -0.0108
H 1.994 5.137 1.720 0.0082 0.0037 0.0190
H 0.024 2.314 2.550 0.0182 0.0109 -0.0007
H 0.944 4.562 -2.720 0.0267 0.0388 -0.0422
H -5.740 1.142 -1.701 0.0326 -0.0046 -0.0136
H -5.199 -2.747 -4.132 0.0031 0.0002 0.0101
H -1.850 -2.289 -4.578 -0.0345 0.0042 0.0323
H -2.342 -5.684 -1.560 0.0027 -0.0074 -0.0068
H -4.367 -4.134 0.273 -0.0522 -0.0041 0.0451
H 2.745 -1.394 -0.190 -0.0449 -0.0413 -0.0325

## CC(=O)O/C=C\[C@@H](O)C1CC1

Energy above the relaxed shape: 0.4390 hartree

23
positions, forces
C 5.340 -3.204 -1.813 0.1982 -0.0242 0.0508
C 5.337 -1.727 0.357 -0.2988 -0.0901 -0.1876
O 6.441 -0.897 1.746 0.3307 0.1554 0.2803
O 2.726 -1.120 0.884 -0.0772 -0.0308 -0.0669
C 2.061 0.520 2.667 0.0734 -0.0190 0.0313
C -0.193 0.952 3.503 -0.0267 -0.1546 -0.1820
C -2.396 -0.304 1.842 -0.0397 0.1895 0.0915
O -4.549 -0.866 3.474 -0.0436 0.0120 -0.0392
C -2.930 2.084 -0.082 -0.0525 0.0305 -0.0476
C -4.983 1.375 -2.535 0.0586 0.2231 0.0506
C -1.622 2.094 -2.822 -0.3458 0.3199 0.1306
H 7.770 -3.560 -2.144 -0.0698 0.0054 0.0070
H 4.870 -2.464 -3.337 -0.0531 0.0753 -0.1324
H 4.664 -4.882 -1.602 -0.0478 -0.1025 0.0173
H 3.714 0.830 3.810 0.0018 0.0257 0.0062
H -0.541 1.958 4.858 -0.0444 0.1087 0.1470
H -2.397 -1.592 0.600 0.0367 -0.1128 -0.0828
H -6.263 -0.794 2.399 0.0680 -0.0006 0.0337
H -3.623 4.207 0.563 0.0283 -0.0612 -0.0045
H -6.524 2.939 -2.991 0.0400 -0.0506 0.0035
H -4.653 -0.324 -2.606 -0.0095 -0.1859 -0.0243
H -0.658 0.915 -3.034 0.2596 -0.3213 -0.0738
H -1.482 3.960 -3.524 0.0139 0.0080 -0.0086